## Enthalpies of isomers of C7H9N3O4 (calculated, isolated molecules, 298.15 K, ±0.2 kcal/mol)

| isomer | ΔH relative to the lowest isomer listed (kcal/mol) |
| --- | --- |
| CN(C#N)C(=O)[C@H]1COC[C@H]1[N+](=O)[O-] | 1.2 |
| CN(C#N)C(=O)[C@H]1COC[C@@H]1[N+](=O)[O-] | 0.0 |